# Conformers, computed (isolated molecules, atoms numbered as in the SMILES, hydrogens last, ±0.004 eV)

## COC(=O)[C@H]1C(=O)OC[C@@H]1CN

conformer: shape | ΔE (eV)
1: C1-O2-C3-O4 2°; O2-C3-C5-C6 91°; C9-C10-C11-N12 -172°; C10-C11-N12-H22 -61° | 0.000
2: C1-O2-C3-O4 4°; O2-C3-C5-C6 83°; C9-C10-C11-N12 -62°; C10-C11-N12-H22 -156° | 0.039
3: C1-O2-C3-O4 -1°; O2-C3-C5-C6 -51°; C9-C10-C11-N12 178°; C10-C11-N12-H22 -172° | 0.047
4: C1-O2-C3-O4 -4°; O2-C3-C5-C6 -62°; C9-C10-C11-N12 59°; C10-C11-N12-H22 -172° | 0.064

## CC(=O)N/C=C\CCC(=O)O

1: C1-C2-N4-C5 -170°; C2-N4-C5-C6 -174°; C5-C6-C7-C8 -101°; C6-C7-C8-C9 75°; C7-C8-C9-O10 20°; hydrogen bond N4-H···O10 2.02 Å | 0.000
2: C1-C2-N4-C5 178°; C2-N4-C5-C6 -179°; C5-C6-C7-C8 -114°; C6-C7-C8-C9 179°; C7-C8-C9-O10 -8° | 0.170
3: C1-C2-N4-C5 -177°; C2-N4-C5-C6 178°; C5-C6-C7-C8 104°; C6-C7-C8-C9 67°; C7-C8-C9-O10 12° | 0.180
4: C1-C2-N4-C5 7°; C2-N4-C5-C6 -180°; C5-C6-C7-C8 -100°; C6-C7-C8-C9 64°; C7-C8-C9-O10 -130° | 0.186
5: C1-C2-N4-C5 179°; C2-N4-C5-C6 179°; C5-C6-C7-C8 84°; C6-C7-C8-C9 -174°; C7-C8-C9-O10 -104° | 0.201